Calculated forces (eV/Å, ±0.009) and positions (Å), distorted molecules. Atoms in the order of the SMILES, hydrogens last

## NCC[C@H](O)[C@H](O)S

Energy above the relaxed shape: 0.225 eV

atom Fx Fy Fz x y z
N1 0.548 1.647 0.213 0.463 1.753 1.494
C2 -0.699 -0.223 0.404 1.317 1.427 0.320
C3 2.242 0.148 -0.592 0.971 0.000 -0.116
C4 -0.984 -0.374 0.186 -0.425 -0.154 -0.587
O5 -0.676 -1.119 -0.298 -1.380 0.008 0.442
C6 -0.401 -0.369 -0.547 -0.742 -1.504 -1.204
O7 1.939 -0.830 -1.959 -2.085 -1.526 -1.650
S8 -0.246 0.201 0.618 -0.351 -2.913 -0.129
H9 -0.292 -1.117 -0.229 0.570 2.772 1.697
H10 0.112 -0.220 -0.126 0.804 1.306 2.338
H11 -0.119 -0.198 0.037 2.388 1.562 0.507
H12 0.027 -0.036 -0.125 1.033 2.136 -0.456
H13 -0.182 0.046 -0.090 1.203 -0.695 0.697
H14 -0.674 0.163 0.693 1.675 -0.273 -0.955
H15 0.174 0.422 -0.628 -0.667 0.575 -1.342
H16 0.454 1.055 0.728 -1.082 0.717 0.990
H17 0.229 0.045 -0.057 -0.147 -1.669 -2.095
H18 -1.735 1.015 2.222 -2.577 -1.210 -0.948
H19 0.285 -0.256 -0.453 -0.974 -2.383 0.962

## CC(=O)N/C=C\N(C)CC1CC1

Energy above the relaxed shape: 0.479 eV

atom Fx Fy Fz x y z
C1 -0.670 0.000 -1.270 -1.362 -0.092 3.420
C2 0.438 -0.584 -1.060 -1.481 -1.122 2.325
O3 0.133 1.008 -0.189 -1.795 -2.289 2.542
N4 -1.809 -4.922 2.108 -1.158 -0.668 1.032
C5 0.734 2.981 0.842 -1.274 -1.556 -0.069
C6 0.390 0.838 -1.347 -0.969 -1.079 -1.260
N7 0.141 -1.275 1.346 -0.544 0.297 -1.493
C8 -1.027 -2.069 -0.820 -1.250 0.891 -2.593
C9 -0.457 1.110 -0.916 0.912 0.361 -1.681
C10 -0.548 -1.150 0.785 1.709 0.004 -0.490
C11 0.369 -1.016 0.512 1.832 1.018 0.619
C12 1.586 0.279 -1.029 3.001 0.673 -0.225
H13 -0.198 0.203 0.136 -2.367 0.194 3.699
H14 0.595 -0.592 1.104 -0.895 -0.535 4.248
H15 0.156 0.443 -0.081 -0.804 0.767 3.096
H16 0.881 3.064 -0.853 -0.924 0.240 0.915
H17 -0.378 -1.326 0.537 -1.592 -2.531 0.099
H18 -0.095 -0.122 -0.392 -0.993 -1.742 -2.109
H19 -0.265 0.657 0.525 -1.016 0.334 -3.549
H20 0.483 1.369 -0.233 -1.002 1.906 -2.682
H21 0.660 -0.018 -0.089 -2.344 0.821 -2.420
H22 0.032 -0.341 -0.105 1.220 -0.213 -2.560
H23 0.162 -0.083 0.150 1.103 1.408 -1.958
H24 0.164 0.661 0.016 1.605 -1.055 -0.201
H25 -0.249 0.062 0.042 1.889 0.646 1.631
H26 -0.429 0.820 -0.121 1.372 1.959 0.485
H27 -0.244 -0.164 0.369 3.343 1.387 -0.983
H28 -0.556 0.169 0.032 3.841 0.099 0.178